**Bond strengths, calculated (isolated molecules, 298.15 K, ±0.5 kcal/mol)**

**Nc1nc(C=O)n[nH]1**

bond: radicals formed, bond dissociation enthalpy (kcal/mol)
- C-N: [NH2] (amino radical) + O=Cc1n[c][nH]n1, 113.5
- C-C: Nc1n[c]n[nH]1 + [CH]=O (formyl radical), 102.2
- N-H: NC1=NC(C=O)=N[N]1 + [H] (hydrogen atom), 93.4
- N-H: [NH]c1nc(C=O)n[nH]1 + [H] (hydrogen atom), 92.3
- C-H: Nc1nc([C]=O)n[nH]1 + [H] (hydrogen atom), 92.0

**C=Cc1cc(N(C)C)ncc1C(C)C**

- C-C: [CH]=C (vinyl radical) + CC(C)c1[c]cc(N(C)C)nc1, 112.2
- C-H: [CH]=Cc1cc(N(C)C)ncc1C(C)C + [H] (hydrogen atom), 111.3
- C-H: C=Cc1[c]c(N(C)C)ncc1C(C)C + [H] (hydrogen atom), 110.9
- C-H: C=Cc1cc(N(C)C)n[c]c1C(C)C + [H] (hydrogen atom), 105.3
- C-H: C=[C]c1cc(N(C)C)ncc1C(C)C + [H] (hydrogen atom), 101.6
- C-H: [CH2]C(C)c1cnc(N(C)C)cc1C=C + [H] (hydrogen atom), 101.0
- C-C: C=Cc1[c]cnc(N(C)C)c1 + C[CH]C (isopropyl radical), 99.4
- C-N: C=Cc1c[c]ncc1C(C)C + C[N]C, 95.7
- C-H: [CH2]N(C)c1cc(C=C)c(C(C)C)cn1 + [H] (hydrogen atom), 90.0
- C-H: C=Cc1cc(N(C)C)ncc1[C](C)C + [H] (hydrogen atom), 87.9
- C-C: C=Cc1cc(N(C)C)ncc1[CH]C + [CH3] (methyl radical), 74.7
- C-N: C=Cc1cc([N]C)ncc1C(C)C + [CH3] (methyl radical), 72.5